## Conformers (calculated, isolated molecules, atoms numbered as in the SMILES, hydrogens last, from a machine-learned potential, ±0.4 kJ/mol)

### COBCS

| conformer | shape | ΔE (kJ/mol) |
| --- | --- | --- |
| 1 | C1-O2-B3-C4 175°; O2-B3-C4-S5 -95°; B3-C4-S5-H12 61° | 0.0 |
| 2 | C1-O2-B3-C4 -174°; O2-B3-C4-S5 105°; B3-C4-S5-H12 59° | 1.5 |
| 3 | C1-O2-B3-C4 179°; O2-B3-C4-S5 3°; B3-C4-S5-H12 179° | 3.5 |
| 4 | C1-O2-B3-C4 -176°; O2-B3-C4-S5 95°; B3-C4-S5-H12 140° | 8.4 |

12
COBCS conformer 1, 0.0 kJ/mol
C -1.249 0.991 -1.316
O -0.104 0.300 -0.837
B 0.226 0.324 0.469
C 1.425 -0.566 0.935
S 0.610 -2.099 1.517
H -1.969 0.265 -1.687
H -0.945 1.639 -2.134
H -1.706 1.585 -0.526
H -0.423 0.966 1.242
H 2.160 -0.807 0.172
H 1.931 -0.179 1.817
H 0.044 -2.420 0.348

12
COBCS conformer 2, 1.5 kJ/mol
C 1.059 -0.127 1.877
O 0.276 -0.640 0.808
B 0.190 0.009 -0.365
C -0.793 -0.533 -1.457
S -2.201 0.637 -1.421
H 1.751 -0.900 2.200
H 1.613 0.758 1.566
H 0.398 0.128 2.702
H 0.825 1.011 -0.544
H -0.397 -0.586 -2.467
H -1.222 -1.497 -1.190
H -1.498 1.739 -1.709

12
COBCS conformer 3, 3.5 kJ/mol
C -0.210 -0.928 -2.007
O 0.242 -0.508 -0.727
B -0.495 0.297 0.051
C 0.044 0.717 1.463
S 1.701 0.067 1.801
H 0.553 -0.679 -2.740
H -0.350 -2.005 -1.991
H -1.147 -0.438 -2.269
H -1.561 0.690 -0.332
H -0.662 0.363 2.217
H 0.046 1.806 1.524
H 1.842 0.618 3.011

12
COBCS conformer 4, 8.4 kJ/mol
C -1.299 -0.029 1.845
O -0.322 0.446 0.929
B -0.265 -0.014 -0.332
C 0.902 0.494 -1.254
S 2.193 -0.798 -1.097
H -1.875 0.819 2.207
H -1.962 -0.750 1.369
H -0.790 -0.497 2.683
H -1.062 -0.821 -0.714
H 1.316 1.455 -0.961
H 0.592 0.527 -2.295
H 2.573 -0.833 -2.377

### O=C(N[C@@H]1[C@@H](F)[C@H]2C[C@@H]2[C@@H]([N+](=O)[O-])[C@@H]1Cl)[C@H]1CCCCS1

| conformer | shape | ΔE (kJ/mol) |
| --- | --- | --- |
| 1 | O1-C2-N3-C4 4°; C2-N3-C4-C5 -152°; C9-C10-N11-O12 -109°; O1-C2-C16-C17 95° | 0.0 |
| 2 | O1-C2-N3-C4 3°; C2-N3-C4-C5 -153°; C9-C10-N11-O12 66°; O1-C2-C16-C17 20° | 0.2 |
| 3 | O1-C2-N3-C4 -2°; C2-N3-C4-C5 45°; C9-C10-N11-O12 -104°; O1-C2-C16-C17 90° | 9.5 |
| 4 | O1-C2-N3-C4 9°; C2-N3-C4-C5 -158°; C9-C10-N11-O12 68°; O1-C2-C16-C17 -86° | 11.5 |